**Isomers, calculated (isolated molecules, 298.15 K)**

C6H10O3 (±0.4 kcal/mol)

isomer,relative enthalpy (kcal/mol)
CC[C@H](O)/C=C/C(=O)O,0.0
CC/C=C/[C@H](O)C(=O)O,2.8
O=CCO/C=C/CCO,37.6
C=CO[C@H](O)/C=C\CO,39.9

C9H16OS (±0.5 kcal/mol)

isomer,relative enthalpy (kcal/mol)
C1CC[C@H]2CCOC[C@@H]2SC1,0.0
C1CC[C@H]2CSCO[C@@H]2CC1,0.2
C1C[C@H]2CCSCC[C@@H]2CO1,1.8

C7H15NO3S (±0.5 kcal/mol)

isomer,relative enthalpy (kcal/mol)
CC(=O)N[C@H](C)CCS(C)(=O)=O,0.0
CC(=O)NC[C@H](C)CS(C)(=O)=O,0.3
CC(=O)CS(=O)(=O)NCC(C)C,13.1
CNS(=O)(=O)[C@H]1CC[C@@H](CO)C1,16.7
CC(C)(C)CNS(=O)(=O)CC=O,19.3
CC(C)(C)CS(=O)(=O)NCC=O,19.9
CC[C@H]1CN(S(C)(=O)=O)CCO1,22.2
CO[C@H]1CCC[C@H](S(C)(=O)=O)N1,22.4

C13H16O2 (±0.2 kcal/mol)

isomer,relative enthalpy (kcal/mol)
CC(=O)C/C=C\[C@H](O)c1ccc(C)cc1,0.0
CC(=O)C/C=C/[C@H](O)c1ccc(C)cc1,0.8

C10H18O2Si (±0.2 kcal/mol)

isomer,relative enthalpy (kcal/mol)
C[Si](C)(C)C(=O)/C=C/[C@H](O)C1CC1,0.0
C[Si](C)(C)C(=O)/C=C\[C@H](O)C1CC1,0.5

C20H35NO (±0.3 kcal/mol)

isomer,relative enthalpy (kcal/mol)
OC[C@H]1CCC[C@@H](C[C@@H]2CC[C@H]3CCCC[C@]34CCC[C@H]24)N1,0.0
OC[C@H]1CCC[C@@H](C[C@H]2CC[C@@H]3CCCC[C@@]34CCC[C@@H]24)N1,0.0
OC[C@H]1CCC[C@@H](C[C@H]2CC[C@H]3CCCC[C@@]34CCC[C@H]24)N1,10.3
OC[C@H]1CCC[C@H](C[C@@H]2CC[C@@H]3CCCC[C@]34CCC[C@@H]24)N1,12.6